Computed reaction enthalpies from bond strengths (gas phase, 298.15 K, bond dissociation enthalpies in kJ/mol, ±2 kJ/mol)

C=COCNC(C)=O + hydrogen peroxide, OO → vinyl alcohol, C=CO + CC(=O)NCOO; broken C-O in C=COCNC(C)=O 420.3, O-O in hydrogen peroxide, OO 209.5; formed C-O in vinyl alcohol, C=CO 458.8, O-O in CC(=O)NCOO 190.4; ΔH 629.8 - 649.2 = -19.4 kJ/mol